Bonds broken and formed, computed (gas phase, 298.15 K, bond dissociation enthalpies in kJ/mol, from a machine-learned potential, ±2 kJ/mol)

C#CC1CC(C=C)CCC1=O + hydrogen, [H][H] → ethylene, C=C + C#CC1CCCCC1=O; broken C-C in C#CC1CC(C=C)CCC1=O 419.5, H-H in hydrogen, [H][H] 435.4; formed C-H in ethylene, C=C 462.1, C-H in C#CC1CCCCC1=O 417.6; ΔH 854.9 - 879.7 = -24.8 kJ/mol